# Bond dissociation enthalpy by substituent, calculated (gas phase, 298.15 K, ±2 kJ/mol)

substituent: molecule; product; bond dissociation enthalpy (kJ/mol)
- mercapto: CC(C)(C)CCCCS; [CH2]CC(C)(C)C + [CH2]CS; 366
- tert-butyl: CC(C)(C)CCCCC(C)(C)C; [CH2]CC(C)(C)C + [CH2]CC(C)(C)C; 367
- H: CCCCC(C)(C)C; [CH2]C + [CH2]CC(C)(C)C; 367
- methylsulfonyl: CC(C)(C)CCCCS(C)(=O)=O; [CH2]CC(C)(C)C + [CH2]CS(C)(=O)=O; 368
- amino: CC(C)(C)CCCCN; [CH2]CC(C)(C)C + [CH2]CN; 369
- cyclopropyl: CC(C)(C)CCCCC1CC1; [CH2]CC(C)(C)C + [CH2]CC1CC1; 369
- formyl: CC(C)(C)CCCCC=O; [CH2]CC(C)(C)C + [CH2]CC=O; 369
- benzyl: CC(C)(C)CCCCCc1ccccc1; [CH2]CC(C)(C)C + [CH2]CCc1ccccc1; 370
- acetyl: CC(=O)CCCCC(C)(C)C; [CH2]CC(C)=O + [CH2]CC(C)(C)C; 370
- carbamoyl: CC(C)(C)CCCCC(N)=O; [CH2]CC(C)(C)C + [CH2]CC(N)=O; 371
- methoxycarbonyl: COC(=O)CCCCC(C)(C)C; [CH2]CC(=O)OC + [CH2]CC(C)(C)C; 371
- peroxycarboxy: CC(C)(C)CCCCC(=O)OO; [CH2]CC(C)(C)C + [CH2]CC(=O)OO; 375

- trimethylsilyl: C[Si](C)(C)C(Cl)CCC(F)F; [CH2]C(Cl)[Si](C)(C)C + [CH2]C(F)F; 378
- H: FC(F)CCCCl; [CH2]C(F)F + [CH2]CCl; 383
- methoxycarbonyl: COC(=O)C(Cl)CCC(F)F; [CH2]C(Cl)C(=O)OC + [CH2]C(F)F; 384
- isopropenyl: C=C(C)C(Cl)CCC(F)F; [CH2]C(Cl)C(=C)C + [CH2]C(F)F; 384
- 4-aminophenyl: Nc1ccc(C(Cl)CCC(F)F)cc1; [CH2]C(Cl)c1ccc(N)cc1 + [CH2]C(F)F; 385
- acetamido: CC(=O)NC(Cl)CCC(F)F; [CH2]C(Cl)NC(C)=O + [CH2]C(F)F; 385
- chloro: FC(F)CCC(Cl)Cl; [CH2]C(F)F + [CH2]C(Cl)Cl; 388